Reaction enthalpies from bond strengths, computed (gas phase, 298.15 K, bond dissociation enthalpies in kcal/mol, ±0.5 kcal/mol):

Fc1cocc1C(F)(F)F + Cl -> Fc1cocc1Cl + FC(F)F; broken C-C in Fc1cocc1C(F)(F)F 116.5, Cl-H in Cl 103.0; formed C-Cl in Fc1cocc1Cl 100.5, C-H in FC(F)F 106.6; ΔH 219.5 - 207.1 = 12.4 kcal/mol

Fc1cocc1F + O -> Oc1cocc1F + F; broken C-F in Fc1cocc1F 125.7, O-H in O 118.6; formed C-O in Oc1cocc1F 113.7, F-H in F 136.3; ΔH 244.3 - 250.0 = -5.7 kcal/mol

N#Cc1cocc1C(N)=O + [H][H] -> N#Cc1ccoc1 + NC=O; broken C-C in N#Cc1cocc1C(N)=O 110.0, H-H in [H][H] 104.1; formed C-H in N#Cc1ccoc1 121.7, C-H in NC=O 93.8; ΔH 214.1 - 215.5 = -1.4 kcal/mol

N#Cc1cocc1Cc1ccccc1 + ClCl -> N#Cc1cocc1Cc1ccc(Cl)cc1 + Cl; broken C-H in N#Cc1cocc1Cc1ccccc1 113.1, Cl-Cl in ClCl 57.8; formed C-Cl in N#Cc1cocc1Cc1ccc(Cl)cc1 96.8, H-Cl in Cl 103.0; ΔH 170.9 - 199.8 = -28.9 kcal/mol